Proton affinities (calculated, isolated molecules, 298.15 K, from a machine-learned potential, ±0.02 eV):

**NC=COCCCl**

ion formed: atom; proton affinity (eV)
- [NH3+]C=COCCCl: N; 9.427
- NC=C[OH+]CCCl: O; 8.439

**NCC=COCCN**

- NCCOC=CC[NH3+]: N; 10.328
- NCC=COCC[NH3+]: N; 9.770

**Nc1ccc(C=COCBr)cc1**

- [NH3+]c1ccc(C=COCBr)cc1: N; 9.241
- Nc1ccc(C=C[OH+]CBr)cc1: O; 8.147

**Nc1ccc(COC=CC2CO2)cc1**

- [NH3+]c1ccc(COC=CC2CO2)cc1: N; 9.403

**Nc1ccc(COC=C[N+](=O)[O-])cc1**

- [NH3+]c1ccc(COC=C[N+](=O)[O-])cc1: N; 8.870

**O=C(O)C=COCC(=O)O**

- O=C(O)COC=CC(O)=[OH+]: O; 8.888